**Proton affinities (calculated, gas phase, 298.15 K, from a machine-learned potential, ±0.5 kcal/mol)**

COC(=O)COCSC:

ion formed: atom; proton affinity (kcal/mol)
COC(=O)COC[SH+]C: S; 208.6
COC(=[OH+])COCSC: O; 204.0
COC(=O)C[OH+]CSC: O; 199.2
C[OH+]C(=O)COCSC: O; 186.4

CC(=S)OC[N+](=O)[O-]:

CC(=[SH+])OC[N+](=O)[O-]: S; 189.6

C=C(C)CCO:

C=C(C)CC[OH2+]: O; 193.8

CC(C)N(F)C(=O)O:

CC(C)N(F)C(O)=[OH+]: O; 197.8
CC(C)N(F)C(=O)[OH2+]: O; 167.6

N#CC1CC(S)C(=O)O1:

N#CC1CC(S)C(=[OH+])O1: O; 187.9
[NH+]#CC1CC(S)C(=O)O1: N; 182.8
N#CC1CC([SH2+])C(=O)O1: S; 177.3

C=C(C1CO1)C1CO1:

C=C(C1CO1)C1C[OH+]1: O; 204.9

Cc1coc(S)n1:

Cc1coc(S)[nH+]1: N; 216.3
Cc1coc([SH2+])n1: S; 175.0

CCCCC(C)C(C)=O:

CCCCC(C)C(C)=[OH+]: O; 201.1